Tautomers, calculated (gas phase, 298.15 K, machine-learned potential, ±0.02 eV)

tautomer A,tautomer B,ΔH (A to B) (eV),ΔG (A to B) (eV)
N=C(O)COC(=O)C(N)Cl,NC(=O)COC(=O)C(N)Cl,-0.576,-0.576
N=C(Cl)C(O)OC=C(N)O,NC(=O)COC(=O)C(N)Cl,-1.854,-1.850
NC(O)=COC(=O)C(N)Cl,NC(=O)COC(=O)C(N)Cl,-1.201,-1.179
N=C(O)COC(O)=C(N)Cl,NC(=O)COC(=O)C(N)Cl,-1.668,-1.687
N=C(O)COC(=O)C(N)c1ccccc1,NC(=O)COC(=O)C(N)c1ccccc1,-0.553,-0.556
N=C(c1ccccc1)C(O)OCC(N)=O,NC(=O)COC(=O)C(N)c1ccccc1,-0.738,-0.744
NC(=O)COC(O)=C(N)c1ccccc1,NC(=O)COC(=O)C(N)c1ccccc1,-0.902,-0.913
NC(O)=COC(O)=C(N)c1ccccc1,NC(=O)COC(=O)C(N)c1ccccc1,-2.036,-2.034
N=C(Br)C(O)OCC(F)(F)F,NC(Br)C(=O)OCC(F)(F)F,-0.848,-0.860
NC(Br)=C(O)OCC(F)(F)F,NC(Br)C(=O)OCC(F)(F)F,-1.115,-1.129
NC(Br)=C(O)OCC=O,NC(Br)C(=O)OCC=O,-1.213,-1.241
N=C(Br)C(O)OCC=O,NC(Br)C(=O)OCC=O,-0.903,-0.905
NC(Br)C(=O)OC=CO,NC(Br)C(=O)OCC=O,-0.287,-0.291
N=C(Br)C(O)OC=CO,NC(Br)C(=O)OCC=O,-1.106,-1.117
N=C(Br)C(O)OCCc1ccccc1,NC(Br)C(=O)OCCc1ccccc1,-0.977,-0.952
NC(Br)=C(O)OCCc1ccccc1,NC(Br)C(=O)OCCc1ccccc1,-1.149,-1.158
N=C(Br)C(O)OCF,NC(Br)C(=O)OCF,-0.765,-0.775
NC(Br)=C(O)OCF,NC(Br)C(=O)OCF,-1.063,-1.076